A distorted molecule: calculated positions (Å) and forces (kcal/mol/Å, ±0.2); atoms in the order of the SMILES, hydrogens last

**Cc1ccc(CNC(=O)CO)cc1**

Energy above the relaxed shape: 31.2 kcal/mol

atom x y z Fx Fy Fz
C1 4.041 -1.227 -0.625 -1.8 -43.9 84.1
C2 2.593 -1.112 -0.231 8.7 0.8 -1.2
C3 1.701 -2.105 -0.532 34.8 -49.7 -46.1
C4 0.399 -2.043 -0.294 -141.7 38.6 71.8
C5 -0.170 -0.926 0.493 68.1 -16.9 -37.9
C6 -1.621 -0.763 0.808 12.6 -14.1 -30.6
N7 -2.223 0.252 -0.076 13.5 -35.4 47.9
C8 -2.351 1.486 0.288 -4.8 101.8 116.3
O9 -2.124 1.964 1.498 -10.6 -49.9 -95.0
C10 -2.915 2.483 -0.708 -3.3 10.9 6.0
O11 -3.001 3.774 -0.145 8.8 -7.9 33.2
C12 0.785 0.076 0.817 -104.5 -6.9 14.4
C13 2.055 -0.045 0.458 106.1 41.9 11.0
H14 4.302 -2.295 -0.783 -3.7 16.3 -1.5
H15 4.672 -0.878 0.237 -10.1 -5.0 -19.6
H16 4.283 -0.679 -1.447 14.1 36.0 -55.3
H17 1.983 -3.002 -1.077 13.5 3.9 1.2
H18 -0.403 -2.819 -0.478 36.1 11.1 -6.7
H19 -1.742 -0.519 1.838 -9.0 14.2 11.7
H20 -2.089 -1.722 0.625 -9.8 -1.4 -1.3
H21 -2.321 0.073 -1.023 -3.3 -16.0 -41.9
H22 -2.223 2.534 -1.554 -6.5 -3.4 -5.4
H23 -3.931 2.148 -1.017 15.6 2.2 -1.0
H24 -2.728 3.691 0.828 -9.7 -7.0 -42.2
H25 0.383 0.955 1.316 9.5 -1.3 3.2
H26 2.789 0.739 0.827 -22.6 -18.7 -15.3